# Vibrations (calculated, gas phase, harmonic)

## CC(=O)[C@H]1CC[C@@H](C(C)=O)C1, C9H14O2

Vibrational wavenumbers, cm⁻¹: 43, 57, 95, 106, 138, 155, 199, 232, 284, 336, 378, 391, 526, 532, 576, 592, 644, 717, 747, 787, 852, 910, 934, 941, 968, 974, 994, 1020, 1039, 1052, 1093, 1117, 1170, 1189, 1202, 1207, 1234, 1253, 1304, 1325, 1336, 1356, 1369, 1381, 1398, 1404, 1474, 1479, 1482, 1485, 1486, 1497, 1507, 1763, 1766, 3043, 3044, 3048, 3051, 3056, 3059, 3071, 3113, 3116, 3125, 3127, 3128, 3157, 3164
Zero-point energy: 567.0 kJ/mol
Entropy at 298.15 K (vibrations below 60 cm^-1 counted as 60): 443.7 J/(mol K)
Rotational constants (GHz): 1.564, 0.956, 0.791

## Nc1cccc(C(=O)CCl)c1, C8H8ClNO

Vibrational wavenumbers, cm⁻¹: 32, 73, 127, 178, 190, 227, 294, 346, 395, 429, 485, 523, 544, 568, 609, 678, 697, 728, 779, 822, 898, 903, 919, 949, 986, 1014, 1070, 1098, 1139, 1157, 1191, 1266, 1289, 1328, 1348, 1358, 1479, 1498, 1532, 1638, 1651, 1671, 1740, 3101, 3175, 3180, 3191, 3198, 3217, 3573, 3677
Zero-point energy: 383.8 kJ/mol
Entropy at 298.15 K (vibrations below 60 cm^-1 counted as 60): 418.1 J/(mol K)
Rotational constants (GHz): 1.902, 0.558, 0.464

## CC[C@H](Cl)/C=C(/F)[C@H]1CS[C@H](C)C1, C10H16ClFS

Vibrational wavenumbers, cm⁻¹: 12, 28, 61, 86, 92, 122, 144, 178, 208, 240, 244, 259, 321, 330, 365, 377, 404, 463, 515, 553, 595, 614, 673, 762, 769, 798, 859, 869, 879, 920, 924, 934, 990, 1019, 1028, 1061, 1079, 1080, 1121, 1127, 1173, 1179, 1190, 1227, 1249, 1253, 1270, 1287, 1304, 1329, 1342, 1360, 1368, 1383, 1408, 1416, 1418, 1486, 1494, 1497, 1501, 1505, 1506, 1514, 1747, 3032, 3039, 3053, 3054, 3070, 3079, 3084, 3095, 3110, 3111, 3114, 3123, 3124, 3128, 3130, 3178
Zero-point energy: 640.2 kJ/mol
Entropy at 298.15 K (vibrations below 60 cm^-1 counted as 60): 512.3 J/(mol K)
Rotational constants (GHz): 0.877, 0.314, 0.295

## O=C(CCO)c1cccc(C2CC2)c1, C12H14O2

Vibrational wavenumbers, cm⁻¹: 29, 52, 61, 103, 155, 161, 173, 212, 255, 278, 343, 403, 416, 443, 498, 528, 532, 552, 620, 670, 704, 729, 785, 802, 816, 832, 893, 904, 928, 937, 955, 964, 998, 1015, 1047, 1053, 1064, 1070, 1076, 1104, 1123, 1134, 1182, 1194, 1207, 1211, 1230, 1249, 1286, 1323, 1348, 1392, 1400, 1403, 1432, 1450, 1477, 1480, 1511, 1522, 1525, 1632, 1652, 1727, 3031, 3036, 3084, 3106, 3146, 3149, 3176, 3177, 3194, 3195, 3210, 3232, 3246, 3806
Zero-point energy: 616.3 kJ/mol
Entropy at 298.15 K (vibrations below 60 cm^-1 counted as 60): 475.2 J/(mol K)
Rotational constants (GHz): 1.875, 0.300, 0.269

## COC[C@H]1C(=O)NC(=O)[C@H]1c1ccc(N)cc1, C12H14N2O3

Vibrational wavenumbers, cm⁻¹: 34, 42, 61, 73, 117, 140, 148, 161, 187, 232, 255, 281, 290, 322, 356, 390, 417, 421, 458, 522, 546, 572, 630, 634, 637, 652, 660, 708, 740, 774, 818, 828, 837, 843, 883, 928, 950, 956, 972, 1007, 1036, 1066, 1093, 1110, 1147, 1169, 1186, 1194, 1205, 1219, 1226, 1234, 1273, 1294, 1309, 1326, 1339, 1353, 1361, 1374, 1381, 1417, 1472, 1480, 1501, 1507, 1521, 1562, 1632, 1658, 1676, 1800, 1842, 2997, 3003, 3028, 3044, 3062, 3099, 3143, 3160, 3171, 3181, 3215, 3567, 3628, 3669
Zero-point energy: 660.4 kJ/mol
Entropy at 298.15 K (vibrations below 60 cm^-1 counted as 60): 523.4 J/(mol K)
Rotational constants (GHz): 0.885, 0.313, 0.287